Conformers, calculated (isolated molecules, atoms numbered as in the SMILES, hydrogens last, ±0.1 kcal/mol)

**COc1cccc(Nc2cc(SC)c(C)c(C(C)(C)C)c2)c1**

| conformer | shape | energy above the lowest (kcal/mol) |
| --- | --- | --- |
| 1 | C1-O2-C3-C4 -179°; C6-C7-N8-C9 -15°; C7-N8-C9-C10 -37°; C10-C11-S12-C13 1°; C14-C16-C17-C18 -178° | 0.00 |
| 2 | C1-O2-C3-C4 1°; C6-C7-N8-C9 -159°; C7-N8-C9-C10 -156°; C10-C11-S12-C13 110°; C14-C16-C17-C18 172° | 1.40 |
| 3 | C1-O2-C3-C4 178°; C6-C7-N8-C9 -173°; C7-N8-C9-C10 43°; C10-C11-S12-C13 94°; C14-C16-C17-C18 65° | 1.82 |
| 4 | C1-O2-C3-C4 2°; C6-C7-N8-C9 158°; C7-N8-C9-C10 156°; C10-C11-S12-C13 95°; C14-C16-C17-C18 -175° | 1.96 |
| 5 | C1-O2-C3-C4 0°; C6-C7-N8-C9 33°; C7-N8-C9-C10 19°; C10-C11-S12-C13 -81°; C14-C16-C17-C18 57° | 2.36 |

**OCc1cncc2cc(N[C@@H]3CC[C@H](C(F)(F)Cl)C3)ccc12**

| conformer | shape | energy above the lowest (kcal/mol) |
| --- | --- | --- |
| 1 | H23-O1-C2-C3 52°; O1-C2-C3-C4 -118°; C8-C9-N10-C11 -17°; C9-N10-C11-C12 -65°; C13-C14-C15-F16 180° | 0.00 |
| 2 | H23-O1-C2-C3 -54°; O1-C2-C3-C4 117°; C8-C9-N10-C11 -12°; C9-N10-C11-C12 -168°; C13-C14-C15-F16 -179° | 1.13 |
| 3 | H23-O1-C2-C3 -53°; O1-C2-C3-C4 117°; C8-C9-N10-C11 -14°; C9-N10-C11-C12 -160°; C13-C14-C15-F16 -56° | 1.23 |
| 4 | H23-O1-C2-C3 -53°; O1-C2-C3-C4 118°; C8-C9-N10-C11 -165°; C9-N10-C11-C12 -88°; C13-C14-C15-F16 -63° | 1.95 |
| 5 | H23-O1-C2-C3 177°; O1-C2-C3-C4 -116°; C8-C9-N10-C11 -11°; C9-N10-C11-C12 -168°; C13-C14-C15-F16 176° | 2.52 |

**SCCCCCS**

| conformer | shape | energy above the lowest (kcal/mol) |
| --- | --- | --- |
| 1 | H8-S1-C2-C3 66°; S1-C2-C3-C4 -59°; C2-C3-C4-C5 -61°; C3-C4-C5-C6 170°; C4-C5-C6-S7 -69° | 0.00 |
| 2 | H8-S1-C2-C3 63°; S1-C2-C3-C4 178°; C2-C3-C4-C5 180°; C3-C4-C5-C6 177°; C4-C5-C6-S7 67° | 0.10 |
| 3 | H8-S1-C2-C3 65°; S1-C2-C3-C4 64°; C2-C3-C4-C5 179°; C3-C4-C5-C6 -180°; C4-C5-C6-S7 -179° | 0.13 |
| 4 | H8-S1-C2-C3 64°; S1-C2-C3-C4 178°; C2-C3-C4-C5 -174°; C3-C4-C5-C6 -59°; C4-C5-C6-S7 -62° | 0.37 |
| 5 | H8-S1-C2-C3 -62°; S1-C2-C3-C4 178°; C2-C3-C4-C5 65°; C3-C4-C5-C6 175°; C4-C5-C6-S7 179° | 0.55 |

**CCC=C=CC(C)(C)C**

| conformer | shape | energy above the lowest (kcal/mol) |
| --- | --- | --- |
| 1 | C1-C2-C3-C4 1°; C4-C5-C6-C7 0° | 0.00 |
| 2 | C1-C2-C3-C4 117°; C4-C5-C6-C7 2° | 0.39 |
| 3 | C1-C2-C3-C4 119°; C4-C5-C6-C7 -2° | 0.49 |